## Conformers, computed (isolated molecules, atoms numbered as in the SMILES, hydrogens last, ±0.1 kcal/mol)

### C#CCNC(=O)C[N+](=O)[O-]

conformer  shape                                                                                                   ΔE (kcal/mol)
1          C2-C3-N4-C5 128°; C3-N4-C5-O6 3°; N4-C5-C7-N8 -32°; C5-C7-N8-O9 66°; hydrogen bond N4-H···O9 2.06 Å     0.00
2          C2-C3-N4-C5 -145°; C3-N4-C5-O6 -1°; N4-C5-C7-N8 34°; C5-C7-N8-O9 115°; hydrogen bond N4-H···O10 2.06 Å  0.00
3          C2-C3-N4-C5 125°; C3-N4-C5-O6 3°; N4-C5-C7-N8 33°; C5-C7-N8-O9 114°; hydrogen bond N4-H···O10 2.06 Å    0.09
4          C2-C3-N4-C5 75°; C3-N4-C5-O6 -179°; N4-C5-C7-N8 91°; C5-C7-N8-O9 129°                                   4.58

### CCC[C@@H](CC)C(=O)O

conformer  shape                                                                                          ΔE (kcal/mol)
1          C1-C2-C3-C4 -178°; C2-C3-C4-C5 178°; C3-C4-C5-C6 -178°; C3-C4-C7-O8 -61°; C4-C7-O9-H23 180°    0.00
2          C1-C2-C3-C4 -177°; C2-C3-C4-C5 -61°; C3-C4-C5-C6 -168°; C3-C4-C7-O8 -106°; C4-C7-O9-H23 -178°  0.59
3          C1-C2-C3-C4 179°; C2-C3-C4-C5 176°; C3-C4-C5-C6 -67°; C3-C4-C7-O8 -37°; C4-C7-O9-H23 177°      0.65
4          C1-C2-C3-C4 58°; C2-C3-C4-C5 62°; C3-C4-C5-C6 -178°; C3-C4-C7-O8 -86°; C4-C7-O9-H23 -177°      0.95
5          C1-C2-C3-C4 175°; C2-C3-C4-C5 58°; C3-C4-C5-C6 58°; C3-C4-C7-O8 -15°; C4-C7-O9-H23 179°        1.09

### C/C(=C/CC(=O)O)[C@@H]1CO1

conformer  shape                                                                                                     ΔE (kcal/mol)
1          C2-C3-C4-C5 -102°; C3-C4-C5-O6 -102°; C4-C5-O7-H17 2°; C1-C2-C8-C9 -75°; hydrogen bond O7-H···O10 1.80 Å  0.00
2          C2-C3-C4-C5 151°; C3-C4-C5-O6 7°; C4-C5-O7-H17 -179°; C1-C2-C8-C9 -86°                                    1.04
3          C2-C3-C4-C5 56°; C3-C4-C5-O6 3°; C4-C5-O7-H17 180°; C1-C2-C8-C9 -83°                                      1.18
4          C2-C3-C4-C5 129°; C3-C4-C5-O6 5°; C4-C5-O7-H17 -179°; C1-C2-C8-C9 118°                                    1.59
5          C2-C3-C4-C5 -92°; C3-C4-C5-O6 97°; C4-C5-O7-H17 177°; C1-C2-C8-C9 112°                                    1.77

### CC(C)c1cscc1N(Cc1cccc(P(C)C)c1)P(C)C

conformer  shape                                                                                             ΔE (kcal/mol)
1          C1-C2-C4-C5 58°; C7-C8-N9-C10 66°; C8-N9-C10-C11 64°; N9-C10-C11-C12 85°; C14-C15-P16-C17 -10°    0.00
2          C1-C2-C4-C5 58°; C7-C8-N9-C10 71°; C8-N9-C10-C11 72°; N9-C10-C11-C12 -115°; C14-C15-P16-C17 -79°  0.92
3          C1-C2-C4-C5 58°; C7-C8-N9-C10 67°; C8-N9-C10-C11 67°; N9-C10-C11-C12 81°; C14-C15-P16-C17 116°    1.35
4          C1-C2-C4-C5 79°; C7-C8-N9-C10 69°; C8-N9-C10-C11 62°; N9-C10-C11-C12 -100°; C14-C15-P16-C17 -76°  2.27
5          C1-C2-C4-C5 -58°; C7-C8-N9-C10 36°; C8-N9-C10-C11 60°; N9-C10-C11-C12 46°; C14-C15-P16-C17 8°     3.31

### CNCc1c(C(C)(C)CN(C)C2CCNCC2)cnnc1N

conformer  shape                                                                                                                                                ΔE (kcal/mol)
1          C1-N2-C3-C4 174°; N2-C3-C4-C5 -97°; C4-C5-C6-C7 -29°; C5-C6-C9-N10 -57°; C6-C9-N10-C11 102°; N10 on C12 equatorial; hydrogen bond N2-H···N10 2.21 Å  0.00
2          C1-N2-C3-C4 -73°; N2-C3-C4-C5 123°; C4-C5-C6-C7 -14°; C5-C6-C9-N10 -65°; C6-C9-N10-C11 97°; N10 on C12 equatorial; hydrogen bond N22-H···N2 2.07 Å   3.04
3          C1-N2-C3-C4 -178°; N2-C3-C4-C5 99°; C4-C5-C6-C7 149°; C5-C6-C9-N10 59°; C6-C9-N10-C11 -102°; hydrogen bond N2-H···N10 2.29 Å                         6.02
4          C1-N2-C3-C4 -175°; N2-C3-C4-C5 97°; C4-C5-C6-C7 149°; C5-C6-C9-N10 57°; C6-C9-N10-C11 -100°; hydrogen bond N2-H···N10 2.23 Å                         6.19
5          C1-N2-C3-C4 68°; N2-C3-C4-C5 71°; C4-C5-C6-C7 154°; C5-C6-C9-N10 180°; C6-C9-N10-C11 -101°; N10 on C12 equatorial                                    6.88

### CO/C(Cc1ccc(C#N)cc1)=N/CSC

conformer  shape                                                                                             ΔE (kcal/mol)
1          C1-O2-C3-C4 -178°; O2-C3-C4-C5 97°; C3-C4-C5-C6 -52°; C3-N13-C14-S15 -82°; N13-C14-S15-C16 -62°   0.00
2          C1-O2-C3-C4 -180°; O2-C3-C4-C5 103°; C3-C4-C5-C6 138°; C3-N13-C14-S15 -82°; N13-C14-S15-C16 -63°  0.04
3          C1-O2-C3-C4 -179°; O2-C3-C4-C5 55°; C3-C4-C5-C6 78°; C3-N13-C14-S15 83°; N13-C14-S15-C16 59°      0.10
4          C1-O2-C3-C4 -178°; O2-C3-C4-C5 104°; C3-C4-C5-C6 123°; C3-N13-C14-S15 100°; N13-C14-S15-C16 67°   0.36
5          C1-O2-C3-C4 178°; O2-C3-C4-C5 -65°; C3-C4-C5-C6 103°; C3-N13-C14-S15 80°; N13-C14-S15-C16 62°     0.93